# Calculated geometry (isolated molecules, Å, at the energy minimum)

47
C16H29NS
H 2.819 0.654 -3.690
H 3.720 -0.379 -0.994
H 0.944 -1.032 0.380
C 1.189 2.304 1.375
H 3.255 1.772 -0.142
H -0.383 -1.497 2.144
H -3.644 -1.099 -1.499
H 0.513 2.958 1.931
C 2.838 2.234 -2.178
H -4.291 -1.806 -0.040
C 1.771 0.503 -0.902
H -1.424 -2.166 -0.996
C 1.447 2.866 -0.027
C 1.440 -0.064 0.470
H -1.710 -0.603 2.887
H -2.814 -4.141 0.788
C -2.856 -0.203 0.301
C 2.360 1.912 -0.766
H 3.630 2.982 -2.182
H -1.115 -3.734 0.709
H -3.353 -2.127 2.013
S 0.282 0.530 -2.006
H -0.484 -0.215 -1.194
H -2.843 0.663 -0.361
H -3.550 0.043 1.119
C 2.891 -0.188 -1.681
H 2.582 -1.135 -2.119
H 2.011 2.632 -2.769
C -2.306 -2.429 1.944
H 1.906 3.854 0.054
H 2.137 2.300 1.920
C 0.617 0.877 1.372
H -1.040 1.559 0.176
C 3.305 0.863 -2.738
C -2.118 -3.303 0.708
C -0.881 0.940 1.057
H -2.106 -3.019 2.840
H 4.379 0.841 -2.912
N -1.493 -0.358 0.802
C -2.362 -2.567 -0.617
H 2.400 -0.240 0.968
C -1.423 -1.194 2.000
C -3.372 -1.429 -0.495
H -1.378 1.445 1.904
H -2.721 -3.278 -1.362
H 0.719 0.490 2.389
H 0.515 2.986 -0.583

Structure: S[C@@]12CCC[C@H]1CC[C@@H](CN1CCCCCC1)C2